Computed proton affinities of CC(O)CN[N+](=O)[O-] (gas phase, 298.15 K, ±0.5 kcal/mol):

| ion formed | atom | proton affinity (kcal/mol) |
| --- | --- | --- |
| CC(O)C[NH2+][N+](=O)[O-] | N | 193.2 |